Reaction thermochemistry, computed (isolated molecules, 298.15 K, ±1.8 to 4 kJ/mol)

reaction	type	ΔH (kJ/mol)	Gibbs energy of reaction (kJ/mol)
C=CNC(C=C)[N+](=O)[O-] + bromine, BrBr → C=CC(NC(Br)CBr)[N+](=O)[O-]	addition of bromine to the C=C bond	-111	-63
C=CNC(C=C)[N+](=O)[O-] + hydrogen chloride, Cl → C=CNC(CCCl)[N+](=O)[O-]	addition of hydrogen chloride to the C=C bond	-65	-19
C=CNC(C=C)c1ccc(C)cc1 + hydrogen chloride, Cl → C=CC(NCCCl)c1ccc(C)cc1	addition of hydrogen chloride to the C=C bond	-45	0
C=CNC(C=C)c1ccc(C)cc1 + nitric acid, O[N+](=O)[O-] → C=CNC(C=C)c1ccc(C)c([N+](=O)[O-])c1 + water, O	nitration of the aromatic ring with nitric acid	-123	-113
C=CNC(C=C)c1ccc([N+](=O)[O-])cc1 + hydrogen bromide, Br → C=CC(NCCBr)c1ccc([N+](=O)[O-])cc1	addition of hydrogen bromide to the C=C bond	-53	-7
C=CNC(C=C)c1ccc([N+](=O)[O-])cc1 + hydrogen chloride, Cl → C=CNC(c1ccc([N+](=O)[O-])cc1)C(C)Cl	addition of hydrogen chloride to the C=C bond	-76	-29
C=CNC(C=C)c1ccccc1 + water, O → C=CNC(c1ccccc1)C(C)O	addition of water to the C=C bond	-61	-12
C=CNC(C=C)c1ccccc1 + hydrogen bromide, Br → C=CNC(CCBr)c1ccccc1	addition of hydrogen bromide to the C=C bond	-73	-27
C=CNC(C=C)c1ccco1 + hydrogen, [H][H] → C=CC(NCC)c1ccco1	hydrogenation of the C=C bond	-108	-74
C=CNC(C=C)c1ccco1 + methane, C → C=CCNC=C + 2-methylfuran, Cc1ccco1	exchange of groups with methane	11	0
C=CNC(C=C)c1cccs1 + water, O → C=CNC(CCO)c1cccs1	addition of water to the C=C bond	-35	15
C=CNC(C=C)c1cccs1 + chlorine, ClCl → C=CNC(C=C)c1sccc1Cl + hydrogen chloride, Cl	chlorination of the aromatic ring	-116	-114
C=CNC(C=C)c1ccncc1 + nitric acid, O[N+](=O)[O-] → C=CNC(C=C)c1ccncc1[N+](=O)[O-] + water, O	nitration of the aromatic ring with nitric acid	-111	-103
C=CNC(C=C)c1ccncc1 + hydrogen chloride, Cl → C=CNC(CCCl)c1ccncc1	addition of hydrogen chloride to the C=C bond	-63	-16
C=CNC(F)C=C + hydrogen bromide, Br → C=CNC(F)C(C)Br	addition of hydrogen bromide to the C=C bond	-82	-37
C=CNC(F)C=C + 1,3-butadiene, C=CC=C → C=CNC(F)C1CC=CCC1	Diels-Alder reaction with 1,3-butadiene	-173	-111
C=CNC([SiH3])C=C + bromine, BrBr → C=CNC([SiH3])C(Br)CBr	addition of bromine to the C=C bond	-113	-65
C=CNC([SiH3])C=C + methane, C → ethylene, C=C + C=CNC(C)[SiH3]	exchange of groups with methane	24	21
COc1ccc(C=CO)cc1 + water, O → COc1ccc(C(O)CO)cc1	addition of water to the C=C bond	-25	21
COc1ccc(C=CO)cc1 + hydrogen chloride, Cl → COc1ccc(C(Cl)CO)cc1	addition of hydrogen chloride to the C=C bond	-43	2
N#CC=CO + hydrogen bromide, Br → N#CCC(O)Br	addition of hydrogen bromide to the C=C bond	-43	0
N#CC=CO + hydrogen chloride, Cl → N#CC(Cl)CO	addition of hydrogen chloride to the C=C bond	-7	36
NC(=O)C=CO + 1,3-butadiene, C=CC=C → NC(=O)C1CC=CCC1O	Diels-Alder reaction with 1,3-butadiene	-124	-63
NC(=O)C=CO + bromine, BrBr → NC(=O)C(Br)C(O)Br	addition of bromine to the C=C bond	-71	-22